# Electron affinities of radicals, calculated (isolated molecules, 298.15 K, machine-learned potential, ±0.6 kcal/mol)

radical	anion	electron affinity (kcal/mol)
[NH]c1ccc(C2C=CCC=C2)cc1	[NH-]c1ccc(C2C=CCC=C2)cc1	38.1
CC#CCOC(=O)O[CH]C#N	CC#CCOC(=O)O[CH-]C#N	40.9
C=CC1=C[N]C(C)=N1	C=Cc1c[n-]c(C)n1	56.3
[C]#Cc1cccc(C=CCCc2ccccc2)c1	[C-]#Cc1cccc(C=CCCc2ccccc2)c1	75.2
C=CC[CH]C(=O)CC#N	C=CC[CH-]C(=O)CC#N	56.1
C=CCCC(=O)[CH]C#N	C=CCCC(=O)[CH-]C#N	67.8
[NH]CC1CCCCC1c1ccccc1	[NH-]CC1CCCCC1c1ccccc1	24.0
CN(C)c1nc2ccc(C[NH])cc2[nH]1	CN(C)c1nc2ccc(C[NH-])cc2[nH]1	23.2
CN(C)C1=Nc2ccc(CN)cc2[N]1	CN(C)c1nc2ccc(CN)cc2[n-]1	58.6